## Calculated reaction enthalpies from bond strengths (gas phase, 298.15 K, bond dissociation enthalpies in kJ/mol, ±3 kJ/mol)

CC(C)(C)C=CC(=O)OCCC(=O)O + ClCl → CC(C)(C)C=CC(=O)OCCl + O=C(O)CCl: ΔH -62.7 kJ/mol
  broken: C-C in CC(C)(C)C=CC(=O)OCCC(=O)O 356.2, Cl-Cl in ClCl 242.0
  formed: C-Cl in CC(C)(C)C=CC(=O)OCCl 343.4, C-Cl in O=C(O)CCl 317.5